Conformers, computed (gas phase, atoms numbered as in the SMILES, hydrogens last, from a machine-learned potential, ±0.1 kcal/mol)

CO[C@H]1SC[C@]23NCS[C@@H]2[C@@H](NO)[C@@]3(C(N)=O)S1:

| conformer | shape | relative energy (kcal/mol) |
| --- | --- | --- |
| 1 | C1-O2-C3-S4 58°; C10-C11-N12-O13 62°; C11-N12-O13-H31 -125°; C11-C14-C15-N16 119°; C14-C15-N16-H32 -179° | 0.00 |
| 2 | C1-O2-C3-S4 57°; C10-C11-N12-O13 -179°; C11-N12-O13-H31 -125°; C11-C14-C15-N16 119°; C14-C15-N16-H32 9° | 1.43 |
| 3 | C1-O2-C3-S4 56°; C10-C11-N12-O13 -84°; C11-N12-O13-H31 119°; C11-C14-C15-N16 117°; C14-C15-N16-H32 18° | 2.15 |
| 4 | C1-O2-C3-S4 156°; C10-C11-N12-O13 -179°; C11-N12-O13-H31 -124°; C11-C14-C15-N16 119°; C14-C15-N16-H32 9° | 3.33 |
| 5 | C1-O2-C3-S4 -67°; C10-C11-N12-O13 -71°; C11-N12-O13-H31 -122°; C11-C14-C15-N16 120°; C14-C15-N16-H32 -169° | 4.06 |

C=COCC(=C)c1ccccc1:

| conformer | shape | relative energy (kcal/mol) |
| --- | --- | --- |
| 1 | C1-C2-O3-C4 1°; C2-O3-C4-C5 176°; O3-C4-C5-C6 126°; C4-C5-C7-C8 -26° | 0.00 |
| 2 | C1-C2-O3-C4 1°; C2-O3-C4-C5 -180°; O3-C4-C5-C6 -102°; C4-C5-C7-C8 -28° | 0.08 |
| 3 | C1-C2-O3-C4 -1°; C2-O3-C4-C5 179°; O3-C4-C5-C6 -3°; C4-C5-C7-C8 136° | 0.10 |
| 4 | C1-C2-O3-C4 0°; C2-O3-C4-C5 72°; O3-C4-C5-C6 -142°; C4-C5-C7-C8 -148° | 0.45 |
| 5 | C1-C2-O3-C4 6°; C2-O3-C4-C5 -81°; O3-C4-C5-C6 -10°; C4-C5-C7-C8 -146° | 0.57 |

CN(/C=C\CC(=O)O)CC1CCC1:

| conformer | shape | relative energy (kcal/mol) |
| --- | --- | --- |
| 1 | C1-N2-C3-C4 131°; C3-C4-C5-C6 -66°; C4-C5-C6-O7 -121°; C5-C6-O8-H21 -6°; C1-N2-C9-C10 -164° | 0.00 |
| 2 | C1-N2-C3-C4 -149°; C3-C4-C5-C6 71°; C4-C5-C6-O7 121°; C5-C6-O8-H21 5°; C1-N2-C9-C10 75° | 0.43 |
| 3 | C1-N2-C3-C4 -6°; C3-C4-C5-C6 -92°; C4-C5-C6-O7 99°; C5-C6-O8-H21 176°; C1-N2-C9-C10 -69° | 0.47 |
| 4 | C1-N2-C3-C4 5°; C3-C4-C5-C6 82°; C4-C5-C6-O7 -92°; C5-C6-O8-H21 -176°; C1-N2-C9-C10 -75° | 0.54 |
| 5 | C1-N2-C3-C4 -6°; C3-C4-C5-C6 -91°; C4-C5-C6-O7 102°; C5-C6-O8-H21 177°; C1-N2-C9-C10 -75° | 0.64 |

NCCOC(=O)[C@H](O)[N+](=O)[O-]:

| conformer | shape | relative energy (kcal/mol) |
| --- | --- | --- |
| 1 | H12-N1-C2-C3 173°; N1-C2-C3-O4 63°; C2-C3-O4-C5 175°; C3-O4-C5-O6 1°; O4-C5-C7-O8 -173°; hydrogen bond O8-H···O6 2.13 Å | 0.00 |
| 2 | H12-N1-C2-C3 58°; N1-C2-C3-O4 -61°; C2-C3-O4-C5 169°; C3-O4-C5-O6 4°; O4-C5-C7-O8 -170°; hydrogen bond O8-H···O6 2.15 Å | 0.03 |
| 3 | H12-N1-C2-C3 -50°; N1-C2-C3-O4 -62°; C2-C3-O4-C5 99°; C3-O4-C5-O6 6°; O4-C5-C7-O8 -179°; hydrogen bond O8-H···O6 2.10 Å | 0.03 |
| 4 | H12-N1-C2-C3 59°; N1-C2-C3-O4 61°; C2-C3-O4-C5 179°; C3-O4-C5-O6 1°; O4-C5-C7-O8 -171°; hydrogen bond O8-H···O6 2.13 Å | 0.61 |
| 5 | H12-N1-C2-C3 -61°; N1-C2-C3-O4 -177°; C2-C3-O4-C5 -83°; C3-O4-C5-O6 1°; O4-C5-C7-O8 -168°; hydrogen bond O8-H···O6 2.15 Å | 1.42 |

CC(=O)c1ccc2nccnc2c1:

| conformer | shape | relative energy (kcal/mol) |
| --- | --- | --- |
| 1 | C1-C2-C4-C5 179° | 0.00 |
| 2 | C1-C2-C4-C5 1° | 1.18 |

CSC/C=C\c1cccc(F)c1:

| conformer | shape | relative energy (kcal/mol) |
| --- | --- | --- |
| 1 | C1-S2-C3-C4 67°; S2-C3-C4-C5 -110°; C4-C5-C6-C7 -50° | 0.00 |
| 2 | C1-S2-C3-C4 -177°; S2-C3-C4-C5 -102°; C4-C5-C6-C7 -144° | 0.22 |
| 3 | C1-S2-C3-C4 -61°; S2-C3-C4-C5 -101°; C4-C5-C6-C7 42° | 0.83 |
| 4 | C1-S2-C3-C4 -175°; S2-C3-C4-C5 -124°; C4-C5-C6-C7 136° | 1.89 |